Calculated vibrations (isolated molecules, harmonic)

CCc1nccc(C(N)=O)n1, C7H9N3O

Harmonic vibrations (cm^-1): 24, 59, 127, 153, 180, 238, 286, 306, 360, 385, 440, 504, 547, 596, 623, 659, 738, 784, 800, 825, 891, 892, 1000, 1015, 1019, 1062, 1093, 1101, 1125, 1199, 1222, 1278, 1310, 1362, 1398, 1407, 1438, 1482, 1490, 1507, 1518, 1597, 1611, 1631, 1771, 3043, 3072, 3114, 3128, 3136, 3181, 3236, 3595, 3743
Zero-point energy: 100.5 kcal/mol
Entropy at 298.15 K (vibrations below 60 cm^-1 counted as 60): 419.0 J/(mol K)
Rotational constants (GHz): 2.033, 0.769, 0.587

CCO[SiH3], C2H8OSi

Harmonic vibrations (cm^-1): 45, 127, 175, 260, 376, 722, 727, 796, 818, 962, 971, 987, 999, 1130, 1146, 1187, 1323, 1404, 1434, 1492, 1508, 1530, 2231, 2239, 2291, 3005, 3044, 3049, 3130, 3138
Zero-point energy: 60.4 kcal/mol
Entropy at 298.15 K (vibrations below 60 cm^-1 counted as 60): 327.0 J/(mol K)
Rotational constants (GHz): 25.139, 2.619, 2.514

CC[C@]1(OCB(O)O)SOC[C@H]1B(O)O, C6H14B2O6S

Harmonic vibrations (cm^-1): 33, 45, 54, 65, 77, 116, 126, 154, 174, 190, 226, 228, 272, 280, 308, 326, 381, 418, 448, 479, 505, 529, 559, 575, 586, 590, 635, 666, 690, 718, 765, 787, 815, 845, 902, 922, 949, 988, 1020, 1024, 1031, 1043, 1056, 1074, 1088, 1109, 1120, 1162, 1204, 1237, 1247, 1253, 1301, 1308, 1344, 1369, 1378, 1400, 1418, 1420, 1454, 1466, 1480, 1497, 1504, 1511, 1519, 3008, 3022, 3030, 3047, 3066, 3076, 3077, 3125, 3128, 3131, 3708, 3833, 3850, 3860
Zero-point energy: 143.6 kcal/mol
Entropy at 298.15 K (vibrations below 60 cm^-1 counted as 60): 543.7 J/(mol K)
Rotational constants (GHz): 0.643, 0.392, 0.336

C=C(/C=C/[C@H]1CO1)c1ccco1, C10H10O2

Harmonic vibrations (cm^-1): 39, 58, 80, 122, 136, 187, 237, 296, 325, 400, 458, 517, 569, 605, 659, 709, 745, 756, 823, 828, 865, 874, 879, 899, 914, 939, 958, 986, 998, 1032, 1097, 1108, 1122, 1155, 1164, 1192, 1204, 1252, 1265, 1277, 1321, 1350, 1424, 1431, 1450, 1528, 1533, 1605, 1668, 1712, 3109, 3139, 3146, 3163, 3166, 3205, 3260, 3260, 3270, 3293
Zero-point energy: 109.7 kcal/mol
Entropy at 298.15 K (vibrations below 60 cm^-1 counted as 60): 437.4 J/(mol K)
Rotational constants (GHz): 2.847, 0.378, 0.342

COC(=O)[C@H]1CCC(=O)[C@@H](N(C)C)C1, C10H17NO3

Harmonic vibrations (cm^-1): 22, 48, 81, 99, 109, 151, 156, 181, 203, 222, 238, 267, 267, 297, 322, 366, 376, 432, 456, 482, 497, 611, 677, 726, 753, 790, 841, 865, 909, 921, 968, 1001, 1041, 1073, 1077, 1086, 1104, 1117, 1131, 1142, 1169, 1186, 1191, 1209, 1224, 1233, 1260, 1281, 1305, 1324, 1341, 1345, 1358, 1370, 1404, 1416, 1442, 1471, 1476, 1480, 1489, 1497, 1497, 1502, 1508, 1512, 1521, 1534, 1773, 1794, 2989, 3001, 3014, 3026, 3038, 3048, 3057, 3066, 3075, 3089, 3104, 3109, 3110, 3119, 3126, 3148, 3180
Zero-point energy: 168.0 kcal/mol
Entropy at 298.15 K (vibrations below 60 cm^-1 counted as 60): 507.7 J/(mol K)
Rotational constants (GHz): 1.238, 0.385, 0.329

Cc1ccc(COC(=O)CO)cc1, C10H12O3

Harmonic vibrations (cm^-1): 20, 25, 44, 67, 88, 119, 187, 227, 280, 331, 356, 369, 397, 414, 469, 478, 568, 608, 651, 699, 726, 762, 831, 856, 862, 894, 967, 984, 990, 999, 1032, 1042, 1046, 1065, 1131, 1134, 1204, 1239, 1247, 1257, 1263, 1291, 1320, 1331, 1356, 1405, 1418, 1446, 1477, 1497, 1500, 1502, 1504, 1558, 1626, 1666, 1784, 3037, 3040, 3077, 3093, 3108, 3130, 3155, 3169, 3175, 3185, 3199, 3755
Zero-point energy: 128.3 kcal/mol
Entropy at 298.15 K (vibrations below 60 cm^-1 counted as 60): 477.4 J/(mol K)
Rotational constants (GHz): 1.720, 0.375, 0.353